## Proton affinities of O=CC=CC(O)[SiH3], calculated (isolated molecules, 298.15 K, machine-learned potential, ±1.8 kJ/mol)

| ion formed | atom | proton affinity (kJ/mol) |
| --- | --- | --- |
| OC([SiH3])C=CC=[OH+] | O | 856.4 |